Heats of reaction, computed (gas phase, 298.15 K, ±0.4 to 1.1 kcal/mol):

{"reaction": "COC(=O)c1ccc2cccc(CO)c2c1 + water, O -> methanol, CO + O=C(O)c1ccc2cccc(CO)c2c1", "delta_h_kcal_per_mol": 5.0, "delta_g_kcal_per_mol": 3.7}
{"reaction": "COC(=O)c1ccc2cccc(CO)c2c1 + nitric acid, O[N+](=O)[O-] -> COC(=O)c1ccc2c([N+](=O)[O-])ccc(CO)c2c1 + water, O", "delta_h_kcal_per_mol": -25.8, "delta_g_kcal_per_mol": -24.4}
{"reaction": "COC(=O)c1ccc2cccc(CO)c2c1 + methane, C -> methyl formate, COC=O + Cc1ccc2cccc(CO)c2c1", "delta_h_kcal_per_mol": 9.6, "delta_g_kcal_per_mol": 7.0}
{"reaction": "COC(=O)c1ccc2cccc(CO)c2c1 + nitric acid, O[N+](=O)[O-] -> COC(=O)c1cc([N+](=O)[O-])c2cccc(CO)c2c1 + water, O", "delta_h_kcal_per_mol": -25.8, "delta_g_kcal_per_mol": -24.4}
{"reaction": "N#CC1C(=O)OCC1c1ccc([N+](=O)[O-])cc1 + 3 hydrogen, [H][H] -> N#CC1C(=O)OCC1c1ccc(N)cc1 + 2 water, O", "delta_h_kcal_per_mol": -111.8, "delta_g_kcal_per_mol": -108.7}
{"reaction": "N#CC1C(=O)OCC1c1ccc([N+](=O)[O-])cc1 + nitric acid, O[N+](=O)[O-] -> N#CC1C(=O)OCC1c1ccc([N+](=O)[O-])cc1[N+](=O)[O-] + water, O", "delta_h_kcal_per_mol": -24.0, "delta_g_kcal_per_mol": -21.8}
{"reaction": "N#CC1C(=O)OCC1c1ccc([N+](=O)[O-])cc1 + chlorine, ClCl -> N#CC1C(=O)OCC1c1ccc([N+](=O)[O-])cc1Cl + hydrogen chloride, Cl", "delta_h_kcal_per_mol": -27.7, "delta_g_kcal_per_mol": -26.6}
{"reaction": "N#CC1C(=O)OCC1c1ccc([N+](=O)[O-])cc1 + nitric acid, O[N+](=O)[O-] -> N#CC1C(=O)OCC1c1ccc([N+](=O)[O-])c([N+](=O)[O-])c1 + water, O", "delta_h_kcal_per_mol": -17.8, "delta_g_kcal_per_mol": -16.1}
{"reaction": "C#CCC(C)C + chlorine, ClCl -> C#CCC(C)CCl + hydrogen chloride, Cl", "delta_h_kcal_per_mol": -29.0, "delta_g_kcal_per_mol": -28.4}
{"reaction": "C#CCC(C)C + methane, C -> acetylene, C#C + CCC(C)C", "delta_h_kcal_per_mol": 8.1, "delta_g_kcal_per_mol": 8.1}
{"reaction": "C#CCC(C)C + chlorine, ClCl -> C#CC(Cl)C(C)C + hydrogen chloride, Cl", "delta_h_kcal_per_mol": -27.0, "delta_g_kcal_per_mol": -26.4}
{"reaction": "C#CCC(C)C + hydrogen, [H][H] -> C=CCC(C)C", "delta_h_kcal_per_mol": -39.5, "delta_g_kcal_per_mol": -30.8}
{"reaction": "c1ccc(Cc2cc(-c3ccccc3)no2)cc1 + chlorine, ClCl -> Clc1ccc(-c2cc(Cc3ccccc3)on2)cc1 + hydrogen chloride, Cl", "delta_h_kcal_per_mol": -29.4, "delta_g_kcal_per_mol": -28.8}
{"reaction": "c1ccc(Cc2cc(-c3ccccc3)no2)cc1 + methane, C -> Cc1cc(-c2ccccc2)no1 + toluene, Cc1ccccc1", "delta_h_kcal_per_mol": 2.4, "delta_g_kcal_per_mol": -1.2}
{"reaction": "c1ccc(Cc2cc(-c3ccccc3)no2)cc1 + chlorine, ClCl -> Clc1cccc(Cc2cc(-c3ccccc3)no2)c1 + hydrogen chloride, Cl", "delta_h_kcal_per_mol": -29.2, "delta_g_kcal_per_mol": -28.3}
{"reaction": "c1ccc(Cc2cc(-c3ccccc3)no2)cc1 + nitric acid, O[N+](=O)[O-] -> O=[N+]([O-])c1ccc(-c2cc(Cc3ccccc3)on2)cc1 + water, O", "delta_h_kcal_per_mol": -30.4, "delta_g_kcal_per_mol": -28.8}
{"reaction": "O=CC(NC1CCSC1)c1ccccc1 + methylamine, CN -> CN=CC(NC1CCSC1)c1ccccc1 + water, O", "delta_h_kcal_per_mol": -4.1, "delta_g_kcal_per_mol": -3.3}
{"reaction": "O=CC(NC1CCSC1)c1ccccc1 + hydrogen, [H][H] -> OCC(NC1CCSC1)c1ccccc1", "delta_h_kcal_per_mol": -18.0, "delta_g_kcal_per_mol": -9.5}
{"reaction": "O=CC(NC1CCSC1)c1ccccc1 + chlorine, ClCl -> O=CC(Cl)(NC1CCSC1)c1ccccc1 + hydrogen chloride, Cl", "delta_h_kcal_per_mol": -32.7, "delta_g_kcal_per_mol": -32.1}
{"reaction": "O=CC(NC1CCSC1)c1ccccc1 + hydrogen peroxide, OO -> O=CC(NC1CCS(=O)C1)c1ccccc1 + water, O", "delta_h_kcal_per_mol": -50.3, "delta_g_kcal_per_mol": -48.7}
{"reaction": "CC(C)(C)c1c(CN)cccc1-c1ccccc1 + chlorine, ClCl -> CC(C)(C)c1c(CN)ccc(Cl)c1-c1ccccc1 + hydrogen chloride, Cl", "delta_h_kcal_per_mol": -27.6, "delta_g_kcal_per_mol": -27.2}
{"reaction": "CC(C)(C)c1c(CN)cccc1-c1ccccc1 + nitric acid, O[N+](=O)[O-] -> CC(C)(C)c1c(CN)cccc1-c1ccc([N+](=O)[O-])cc1 + water, O", "delta_h_kcal_per_mol": -30.8, "delta_g_kcal_per_mol": -29.1}
{"reaction": "CC(C)(C)c1c(CN)cccc1-c1ccccc1 + chlorine, ClCl -> CC(C)(C)c1c(-c2ccccc2)cccc1C(N)Cl + hydrogen chloride, Cl", "delta_h_kcal_per_mol": -34.9, "delta_g_kcal_per_mol": -34.1}
{"reaction": "CC(C)(C)c1c(CN)cccc1-c1ccccc1 + nitric acid, O[N+](=O)[O-] -> CC(C)(C)c1c(CN)ccc([N+](=O)[O-])c1-c1ccccc1 + water, O", "delta_h_kcal_per_mol": -26.4, "delta_g_kcal_per_mol": -25.2}